Computed geometry (isolated molecules, Å, at the energy minimum):

C=C(C)/C(C)=C/CCO, C8H14O:

Rotational constants (GHz): 2.752, 0.892, 0.794

23
C=C(C)/C(C)=C/CCO C8H14O
H 1.863 1.216 1.899
H 3.143 0.006 1.802
H 0.489 -1.008 -2.141
C -0.540 0.589 0.475
C 0.204 0.001 -1.842
H -3.881 -0.182 0.277
H 0.812 0.694 -2.426
C 2.093 0.194 1.595
H -1.534 -1.660 -0.117
H -0.288 0.702 1.523
H -2.126 1.069 -0.903
H 3.800 -0.553 -0.302
C -2.836 -0.378 0.508
C 2.801 -0.399 -0.685
C -1.981 0.835 0.149
H -2.759 -0.582 1.581
C 0.437 0.204 -0.370
H -2.340 1.690 0.727
H 2.650 -0.564 -1.741
O -2.477 -1.521 -0.245
H -0.836 0.140 -2.113
C 1.808 -0.018 0.134
H 1.498 -0.474 2.218

O=C(c1nnon1)N(c1nc(Br)ns1)[C@@](S)(CO)CC(F)F, C8H7BrF2N6O3S2:

Rotational constants (GHz): 0.251, 0.144, 0.120

29
O=C(c1nnon1)N(c1nc(Br)ns1)[C@@](S)(CO)CC(F)F C8H7BrF2N6O3S2
O -1.444 2.114 -0.210
S 0.859 -2.085 -1.634
H -0.894 0.416 3.797
H -0.784 -3.438 0.688
N 1.713 0.277 -1.384
C -0.784 1.476 -2.357
H -0.210 1.751 1.701
C 0.107 0.535 3.389
H 0.812 -1.782 1.203
H -2.737 -1.344 1.249
C -0.268 -1.677 1.337
C 0.149 0.744 1.896
N -0.675 2.588 -4.158
N -0.877 0.552 -3.264
C -0.678 -0.238 1.050
N -0.667 2.733 -2.917
S -2.459 -0.046 1.415
C -0.895 1.276 -0.882
O -0.980 -2.528 0.457
Br 4.141 0.284 -2.755
H 1.194 0.690 1.579
C 0.696 -0.479 -1.044
N 2.311 -1.749 -2.334
C 2.573 -0.491 -2.107
F 0.838 -0.564 3.743
F 0.695 1.598 3.990
N -0.422 0.067 -0.391
H -0.504 -1.895 2.376
O -0.812 1.215 -4.434